**Computed enthalpies of isomers of C7H6F2N2O (gas phase, 298.15 K, ±0.02 eV)**

| isomer | relative enthalpy (eV) |
| --- | --- |
| O=C(NF)Nc1ccc(F)cc1 | 1.955 |
| CC(=O)c1nccc(C(F)F)n1 | 0.722 |
| NC(=O)c1cccnc1C(F)F | 0.000 |